# Bonds broken and formed (computed, gas phase, 298.15 K, bond dissociation enthalpies in kJ/mol, ±1.8 kJ/mol)

N#CCBr + hydrogen sulfide (S) → SCBr + hydrogen cyanide (C#N)
Broken: C-C in N#CCBr 478.7, S-H in hydrogen sulfide (S) 380.5
Formed: C-S in SCBr 302.5, C-H in hydrogen cyanide (C#N) 528.3
ΔH = 859.2 - 830.8 = 28.4 kJ/mol

C=CCCO + bromine (BrBr) → C=CBr + OCCBr
Broken: C-C in C=CCCO 425.2, Br-Br in bromine (BrBr) 192.5
Formed: C-Br in C=CBr 333.9, C-Br in OCCBr 302.7
ΔH = 617.7 - 636.6 = -18.9 kJ/mol

C#CC1CCC(c2ccccc2)C1 + chloromethane (CCl) → C#CC1CCC(c2ccc(C)cc2)C1 + hydrogen chloride (Cl)
Broken: C-H in C#CC1CCC(c2ccccc2)C1 472.4, C-Cl in chloromethane (CCl) 349.7
Formed: C-C in C#CC1CCC(c2ccc(C)cc2)C1 432.1, H-Cl in hydrogen chloride (Cl) 431.1
ΔH = 822.1 - 863.2 = -41.1 kJ/mol